**Calculated conformers (isolated molecules, atoms numbered as in the SMILES, hydrogens last, machine-learned potential, ±0.1 kcal/mol)**

**CC(C)(CCO)c1ccccc1**

conformer	shape	energy above the lowest (kcal/mol)
1	C1-C2-C4-C5 66°; C2-C4-C5-O6 80°; C4-C5-O6-H23 -59°; C1-C2-C7-C8 -5°	0.00
2	C1-C2-C4-C5 66°; C2-C4-C5-O6 179°; C4-C5-O6-H23 -178°; C1-C2-C7-C8 3°	0.47
3	C1-C2-C4-C5 67°; C2-C4-C5-O6 178°; C4-C5-O6-H23 62°; C1-C2-C7-C8 -178°	0.72
4	C1-C2-C4-C5 -166°; C2-C4-C5-O6 -51°; C4-C5-O6-H23 -39°; C1-C2-C7-C8 -61°	1.08
5	C1-C2-C4-C5 58°; C2-C4-C5-O6 175°; C4-C5-O6-H23 58°; C1-C2-C7-C8 9°	1.84

**CC(=O)CC(CC(C)=O)N=O**

conformer	shape	energy above the lowest (kcal/mol)
1	C1-C2-C4-C5 133°; C2-C4-C5-C6 49°; C4-C5-C6-C7 58°; C5-C6-C7-C8 -156°; C4-C5-N10-O11 12°	0.00
2	C1-C2-C4-C5 148°; C2-C4-C5-C6 163°; C4-C5-C6-C7 63°; C5-C6-C7-C8 178°; C4-C5-N10-O11 15°	0.64
3	C1-C2-C4-C5 -92°; C2-C4-C5-C6 -53°; C4-C5-C6-C7 83°; C5-C6-C7-C8 -160°; C4-C5-N10-O11 -105°	1.04
4	C1-C2-C4-C5 157°; C2-C4-C5-C6 -57°; C4-C5-C6-C7 -49°; C5-C6-C7-C8 -112°; C4-C5-N10-O11 -100°	1.38

**NC(=O)/C=C/C=C/C=C/OC(F)(F)F**

conformer	shape	energy above the lowest (kcal/mol)
1	H15-N1-C2-O3 -173°; N1-C2-C4-C5 179°; C4-C5-C6-C7 180°; C6-C7-C8-C9 180°; C8-C9-O10-C11 179°	0.00
2	H15-N1-C2-O3 -157°; N1-C2-C4-C5 21°; C4-C5-C6-C7 -178°; C6-C7-C8-C9 -180°; C8-C9-O10-C11 180°	1.63
3	H15-N1-C2-O3 156°; N1-C2-C4-C5 -23°; C4-C5-C6-C7 177°; C6-C7-C8-C9 179°; C8-C9-O10-C11 -1°	2.89
4	H15-N1-C2-O3 -2°; N1-C2-C4-C5 -179°; C4-C5-C6-C7 -179°; C6-C7-C8-C9 -32°; C8-C9-O10-C11 172°	3.03

**NC(=O)/C=C/C=C\C=C/OC(F)(F)F**

conformer	shape	energy above the lowest (kcal/mol)
1	H15-N1-C2-O3 178°; N1-C2-C4-C5 -180°; C4-C5-C6-C7 -180°; C6-C7-C8-C9 180°; C8-C9-O10-C11 180°	0.00
2	H15-N1-C2-O3 156°; N1-C2-C4-C5 -23°; C4-C5-C6-C7 178°; C6-C7-C8-C9 179°; C8-C9-O10-C11 -180°	1.96
3	H15-N1-C2-O3 169°; N1-C2-C4-C5 177°; C4-C5-C6-C7 -41°; C6-C7-C8-C9 174°; C8-C9-O10-C11 175°	3.38
4	H15-N1-C2-O3 178°; N1-C2-C4-C5 180°; C4-C5-C6-C7 175°; C6-C7-C8-C9 -49°; C8-C9-O10-C11 174°	3.80
5	H15-N1-C2-O3 -160°; N1-C2-C4-C5 18°; C4-C5-C6-C7 176°; C6-C7-C8-C9 -52°; C8-C9-O10-C11 159°	3.98